Electron affinities of radicals, computed (isolated molecules, 298.15 K, machine-learned potential, ±2 kJ/mol)

radical: anion, electron affinity (kJ/mol)
- [CH2]C(=O)NCC(=O)OCBr: [CH2-]C(=O)NCC(=O)OCBr, 187.3
- CC(=O)N[CH]C(=O)OCBr: CC(=O)N[CH-]C(=O)OCBr, 208.0
- [CH2]C(=O)NCC(C#N)C(=O)NCC=O: [CH2-]C(=O)NCC(C#N)C(=O)NCC=O, 252.3
- CC(=O)NCC(C#N)C(=O)N[CH]C=O: CC(=O)NCC(C#N)C(=O)N[CH-]C=O, 262.2
- CC(=O)NC[C](C#N)C(=O)NCC=O: CC(=O)NC[C-](C#N)C(=O)NCC=O, 285.0
- FC(F)(F)OC1=CN=C[N]1: FC(F)(F)Oc1cnc[n-]1, 285.3
- CC(=O)[N]CC(=O)OCBr: CC(=O)[N-]CC(=O)OCBr, 305.8
- CC(=O)[N]CC(C#N)C(=O)NCC=O: CC(=O)[N-]CC(C#N)C(=O)NCC=O, 371.8
- CC(=O)NCC(C#N)C(=O)[N]CC=O: CC(=O)NCC(C#N)C(=O)[N-]CC=O, 382.7